Enthalpies of homolysis (computed, gas phase, 298.15 K, ±1.7 kJ/mol):

FCOc1ccccc1

{"bond": "C-F", "radicals_formed": "fluorine atom, [F] + [CH2]Oc1ccccc1", "enthalpy_of_homolysis_kj_per_mol": 483}
{"bond": "C-O", "radicals_formed": "[CH2]F + phenoxy radical, [O]c1ccccc1", "enthalpy_of_homolysis_kj_per_mol": 308}
{"bond": "C-O", "radicals_formed": "[O]CF + phenyl radical, [c]1ccccc1", "enthalpy_of_homolysis_kj_per_mol": 412}
{"bond": "C-H", "radicals_formed": "F[CH]Oc1ccccc1 + hydrogen atom, [H]", "enthalpy_of_homolysis_kj_per_mol": 418}
{"bond": "C-H", "radicals_formed": "FCOc1[c]cccc1 + hydrogen atom, [H]", "enthalpy_of_homolysis_kj_per_mol": 474}
{"bond": "C-H", "radicals_formed": "FCOc1c[c]ccc1 + hydrogen atom, [H]", "enthalpy_of_homolysis_kj_per_mol": 471}
{"bond": "C-H", "radicals_formed": "FCOc1cc[c]cc1 + hydrogen atom, [H]", "enthalpy_of_homolysis_kj_per_mol": 475}

CC(C)CN

{"bond": "C-C", "radicals_formed": "methyl radical, [CH3] + C[CH]CN", "enthalpy_of_homolysis_kj_per_mol": 371}
{"bond": "C-C", "radicals_formed": "isopropyl radical, C[CH]C + [CH2]N", "enthalpy_of_homolysis_kj_per_mol": 337}
{"bond": "C-N", "radicals_formed": "[CH2]C(C)C + amino radical, [NH2]", "enthalpy_of_homolysis_kj_per_mol": 358}
{"bond": "C-H", "radicals_formed": "[CH2]C(C)CN + hydrogen atom, [H]", "enthalpy_of_homolysis_kj_per_mol": 425}
{"bond": "C-H", "radicals_formed": "C[C](C)CN + hydrogen atom, [H]", "enthalpy_of_homolysis_kj_per_mol": 406}
{"bond": "C-H", "radicals_formed": "CC(C)[CH]N + hydrogen atom, [H]", "enthalpy_of_homolysis_kj_per_mol": 386}
{"bond": "N-H", "radicals_formed": "CC(C)C[NH] + hydrogen atom, [H]", "enthalpy_of_homolysis_kj_per_mol": 415}

methylamine, CN

{"bond": "C-N", "radicals_formed": "methyl radical, [CH3] + amino radical, [NH2]", "enthalpy_of_homolysis_kj_per_mol": 352}
{"bond": "C-H", "radicals_formed": "[CH2]N + hydrogen atom, [H]", "enthalpy_of_homolysis_kj_per_mol": 388}
{"bond": "N-H", "radicals_formed": "C[NH] + hydrogen atom, [H]", "enthalpy_of_homolysis_kj_per_mol": 416}